Calculated electron affinities of radicals (isolated molecules, 298.15 K, from a machine-learned potential, ±0.6 kcal/mol)

| radical | anion | electron affinity (kcal/mol) |
| --- | --- | --- |
| O=C[CH]C(=O)Nc1cccc([N+](=O)[O-])c1 | O=C[CH-]C(=O)Nc1cccc([N+](=O)[O-])c1 | 81.5 |
| O=CCC(=O)[N]c1cccc([N+](=O)[O-])c1 | O=CCC(=O)[N-]c1cccc([N+](=O)[O-])c1 | 84.0 |
| N#C[CH]C(N)CS | N#C[CH-]C(N)CS | 43.7 |
| N#CCC(N)C[S] | N#CCC(N)C[S-] | 61.2 |
| C=COB([O])C(O)Cc1cncnn1 | C=COB([O-])C(O)Cc1cncnn1 | 92.1 |
| COc1ccc(C(C[CH]C(=O)O)(OC)OC)cc1 | COc1ccc(C(C[CH-]C(=O)O)(OC)OC)cc1 | 42.8 |
| COc1ccc(C(CCC([O])=O)(OC)OC)cc1 | COc1ccc(C(CCC(=O)[O-])(OC)OC)cc1 | 80.4 |